Distorted molecules: calculated forces (eV/Å, ±0.009) and positions (Å); atoms in the order of the SMILES, hydrogens last

C#CCc1ccnc(CC#C)n1

Energy above the relaxed shape: 3.364 eV

atom	Fx (eV/Å)	Fy (eV/Å)	Fz (eV/Å)	x (Å)	y (Å)	z (Å)
C1	-7.639	-7.605	-5.930	2.486	3.630	0.507
C2	17.134	17.178	13.184	1.590	2.742	-0.198
C3	-8.439	-8.444	-6.513	0.836	1.985	-0.784
C4	-0.524	-0.720	0.002	0.262	0.878	0.065
C5	0.062	0.120	-0.076	0.561	0.702	1.409
C6	-0.051	-0.044	-0.035	-0.050	-0.365	2.047
N7	0.016	0.013	0.022	-0.883	-1.199	1.422
C8	-0.001	0.004	-0.005	-1.097	-0.945	0.130
C9	0.000	-0.004	-0.016	-2.010	-1.889	-0.610
C10	0.018	-0.023	-0.011	-1.243	-2.928	-1.296
C11	-0.031	0.040	0.027	-0.594	-3.778	-1.852
N12	-0.015	-0.023	0.027	-0.571	0.055	-0.577
H13	0.079	0.091	0.045	3.148	4.288	1.013
H14	-0.204	-0.376	-0.395	1.353	1.523	-1.625
H15	-0.431	-0.202	-0.311	0.003	2.545	-1.210
H16	0.013	0.016	-0.013	1.232	1.370	1.927
H17	0.005	0.004	0.003	0.128	-0.562	3.096
H18	-0.001	-0.006	0.003	-2.585	-1.322	-1.341
H19	-0.005	0.000	0.002	-2.690	-2.349	0.103
H20	0.013	-0.016	-0.012	-0.027	-4.529	-2.342

CC(C)(C)COC(=O)/C=C\CO

Energy above the relaxed shape: 2.304 eV

atom	Fx (eV/Å)	Fy (eV/Å)	Fz (eV/Å)	x (Å)	y (Å)	z (Å)
C1	0.040	-0.009	0.133	1.120	-0.209	2.624
C2	-1.375	-0.963	1.818	-0.321	0.032	2.182
C3	0.062	0.183	0.432	-1.276	-0.718	3.107
C4	-0.054	0.075	0.081	-0.638	1.525	2.213
C5	-1.324	-0.645	3.566	-0.539	-0.517	0.782
O6	1.670	-0.139	-9.552	0.386	0.264	0.262
C7	0.056	0.202	0.891	0.229	-0.178	-1.411
O8	1.249	1.540	1.731	-0.571	-1.002	-1.804
C9	0.027	0.074	0.912	1.182	0.577	-2.245
C10	-0.132	-0.105	-0.157	1.130	0.620	-3.582
C11	-0.022	0.043	-0.037	0.121	-0.082	-4.459
O12	-0.012	0.022	0.145	0.235	-1.489	-4.421
H13	-0.043	-0.029	0.036	1.269	0.159	3.639
H14	0.001	-0.027	0.132	1.822	0.302	1.968
H15	-0.005	-0.015	0.001	1.356	-1.275	2.613
H16	-0.082	-0.062	0.098	-1.164	-0.361	4.132
H17	0.005	0.011	-0.011	-2.315	-0.565	2.809
H18	0.015	-0.004	-0.008	-1.072	-1.789	3.099
H19	-0.030	-0.030	0.038	-0.522	1.913	3.225
H20	0.003	-0.005	0.005	-1.666	1.710	1.897
H21	-0.064	0.015	0.113	0.028	2.081	1.555
H22	-0.083	0.161	-0.179	-1.565	-0.357	0.450
H23	0.100	-0.180	-0.078	-0.327	-1.586	0.740
H24	-0.055	-0.031	0.027	1.939	1.129	-1.707
H25	0.013	0.014	0.028	1.882	1.217	-4.081
H26	-0.007	-0.001	0.003	0.281	0.212	-5.492
H27	0.004	0.014	-0.007	-0.886	0.234	-4.169
H28	0.046	-0.110	-0.161	-0.080	-1.742	-3.545